Calculated electron affinities of radicals (gas phase, 298.15 K, machine-learned potential, ±0.02 eV):

{"radical": "[NH]N1CCN(c2ccccc2)CC1", "anion": "[NH-]N1CCN(c2ccccc2)CC1", "electron_affinity_ev": 0.424}
{"radical": "[NH]Cc1cc(N)[nH]n1", "anion": "[NH-]Cc1cc(N)[nH]n1", "electron_affinity_ev": 0.806}
{"radical": "[NH]CCCC1CC1", "anion": "[NH-]CCCC1CC1", "electron_affinity_ev": 0.812}
{"radical": "[NH]c1cc(CN)n[nH]1", "anion": "[NH-]c1cc(CN)n[nH]1", "electron_affinity_ev": 1.700}
{"radical": "COC(O)Cc1ccc([NH])cc1", "anion": "COC(O)Cc1ccc([NH-])cc1", "electron_affinity_ev": 1.784}
{"radical": "CSC=C(C)[CH]C(C)=O", "anion": "CSC=C(C)[CH-]C(C)=O", "electron_affinity_ev": 1.917}
{"radical": "[CH2]C(=O)CC(C)=CSC", "anion": "[CH2-]C(=O)CC(C)=CSC", "electron_affinity_ev": 2.015}
{"radical": "[CH2]C(=O)Nc1cccc(CC(F)(F)F)c1", "anion": "[CH2-]C(=O)Nc1cccc(CC(F)(F)F)c1", "electron_affinity_ev": 2.032}
{"radical": "C=CC([N]C=CC1CO1)c1ccncc1", "anion": "C=CC([N-]C=CC1CO1)c1ccncc1", "electron_affinity_ev": 2.060}
{"radical": "NCC1=N[N]C(N)=C1", "anion": "NCc1cc(N)[n-]n1", "electron_affinity_ev": 2.296}
{"radical": "C#Cc1cccc(OC([CH2])=O)c1Br", "anion": "C#Cc1cccc(OC([CH2-])=O)c1Br", "electron_affinity_ev": 2.429}
{"radical": "COC([O])Cc1ccc(N)cc1", "anion": "COC([O-])Cc1ccc(N)cc1", "electron_affinity_ev": 2.525}
{"radical": "CC(=O)[N]c1cccc(CC(F)(F)F)c1", "anion": "CC(=O)[N-]c1cccc(CC(F)(F)F)c1", "electron_affinity_ev": 2.867}
{"radical": "COC([O])Cc1ccc(C#N)cc1", "anion": "COC([O-])Cc1ccc(C#N)cc1", "electron_affinity_ev": 2.966}
{"radical": "[C]#Cc1cccc([Si](C)(C)C)c1", "anion": "[C-]#Cc1cccc([Si](C)(C)C)c1", "electron_affinity_ev": 3.208}
{"radical": "[C]#Cc1cccc(OC(C)=O)c1Br", "anion": "[C-]#Cc1cccc(OC(C)=O)c1Br", "electron_affinity_ev": 3.506}